## Calculated conformers (isolated molecules, atoms numbered as in the SMILES, hydrogens last, machine-learned potential, ±0.1 kcal/mol)

### CN(C)[C@@H]1[C@H](CC(=O)c2nnns2)C[C@@H]2CCS[C@@H]2[C@H]1SCC=O

| conformer | shape | relative energy (kcal/mol) |
| --- | --- | --- |
| 1 | C1-N2-C4-C5 -145°; C4-C5-C6-C7 29°; C5-C6-C7-O8 -141°; C6-C7-C9-N10 -8°; C19-C20-S21-C22 -95° | 0.00 |
| 2 | C1-N2-C4-C5 -139°; C4-C5-C6-C7 45°; C5-C6-C7-O8 48°; C6-C7-C9-N10 3°; C19-C20-S21-C22 40° | 1.92 |
| 3 | C1-N2-C4-C5 125°; C4-C5-C6-C7 58°; C5-C6-C7-O8 -133°; C6-C7-C9-N10 3°; C19-C20-S21-C22 -74°; N2 on C4 equatorial; C6 on C5 axial; C16 on C15 axial; S18 on C19 equatorial; S21 on C20 equatorial | 3.94 |
| 4 | C1-N2-C4-C5 73°; C4-C5-C6-C7 34°; C5-C6-C7-O8 51°; C6-C7-C9-N10 0°; C19-C20-S21-C22 -170° | 4.73 |
| 5 | C1-N2-C4-C5 179°; C4-C5-C6-C7 149°; C5-C6-C7-O8 1°; C6-C7-C9-N10 -1°; C19-C20-S21-C22 -152° | 7.09 |

### COC[C@@H]1CCC=C[C@@H]1C1CC1

| conformer | shape | relative energy (kcal/mol) |
| --- | --- | --- |
| 1 | C1-O2-C3-C4 -177°; O2-C3-C4-C5 -175°; C8-C9-C10-C11 77° | 0.00 |
| 2 | C1-O2-C3-C4 179°; O2-C3-C4-C5 -65°; C8-C9-C10-C11 75° | 0.71 |
| 3 | C1-O2-C3-C4 -180°; O2-C3-C4-C5 -52°; C8-C9-C10-C11 87° | 0.90 |
| 4 | C1-O2-C3-C4 75°; O2-C3-C4-C5 -179°; C8-C9-C10-C11 78° | 1.34 |
| 5 | C1-O2-C3-C4 178°; O2-C3-C4-C5 -67°; C8-C9-C10-C11 30° | 1.75 |

### CS(=O)(=O)[C@@H]1CCCCS1

| conformer | shape | relative energy (kcal/mol) |
| --- | --- | --- |
| 1 | C1-S2-C5-C6 -178°; S2 on C5 equatorial | 0.00 |
| 2 | C1-S2-C5-C6 64°; S2 on C5 equatorial | 0.39 |
| 3 | C1-S2-C5-C6 -179° | 1.11 |
| 4 | C1-S2-C5-C6 -175° | 2.43 |
| 5 | C1-S2-C5-C6 -72°; S2 on C5 equatorial | 2.79 |

### CN(C)C[Si](C)(C)c1ccccc1

| conformer | shape | relative energy (kcal/mol) |
| --- | --- | --- |
| 1 | C1-N2-C4-Si5 70°; N2-C4-Si5-C6 165°; C4-Si5-C8-C9 121° | 0.00 |
| 2 | C1-N2-C4-Si5 178°; N2-C4-Si5-C6 161°; C4-Si5-C8-C9 179° | 0.62 |
| 3 | C1-N2-C4-Si5 -150°; N2-C4-Si5-C6 -48°; C4-Si5-C8-C9 -50° | 0.74 |
| 4 | C1-N2-C4-Si5 85°; N2-C4-Si5-C6 62°; C4-Si5-C8-C9 83° | 0.99 |
| 5 | C1-N2-C4-Si5 151°; N2-C4-Si5-C6 58°; C4-Si5-C8-C9 -14° | 1.48 |

### C[C@@H](N=O)c1ccc(N)cc1

| conformer | shape | relative energy (kcal/mol) |
| --- | --- | --- |
| 1 | C1-C2-N3-O4 -116°; C1-C2-C5-C6 -57°; C7-C8-N9-H18 -27° | 0.00 |
| 2 | C1-C2-N3-O4 11°; C1-C2-C5-C6 118°; C7-C8-N9-H18 -26° | 0.40 |

### CO[C@@]1(NC(C)=O)CN[C@@H](Br)NC[C@@H]1C#CC(F)F

| conformer | shape | relative energy (kcal/mol) |
| --- | --- | --- |
| 1 | C1-O2-C3-N4 -54°; O2-C3-N4-C5 95°; C3-N4-C5-C6 -174° | 0.00 |
| 2 | C1-O2-C3-N4 -55°; O2-C3-N4-C5 95°; C3-N4-C5-C6 -173° | 0.05 |
| 3 | C1-O2-C3-N4 56°; O2-C3-N4-C5 83°; C3-N4-C5-C6 -179° | 2.34 |
| 4 | C1-O2-C3-N4 56°; O2-C3-N4-C5 54°; C3-N4-C5-C6 6° | 7.61 |
| 5 | C1-O2-C3-N4 -66°; O2-C3-N4-C5 173°; C3-N4-C5-C6 170°; hydrogen bond N12-H···O7 2.05 Å | 8.97 |